Geometry and vibrations of O=C(O)c1cccc(C(=O)Cc2ccccc2)c1, C15H12O3, computed (gas phase, Å, at the energy minimum)

Harmonic vibrations (cm^-1): 20, 22, 45, 56, 92, 122, 137, 178, 204, 264, 310, 350, 386, 410, 423, 441, 453, 473, 530, 538, 600, 610, 630, 638, 688, 708, 710, 726, 765, 779, 832, 854, 858, 863, 933, 941, 953, 973, 991, 1007, 1017, 1018, 1018, 1050, 1062, 1103, 1110, 1127, 1166, 1174, 1185, 1202, 1213, 1220, 1294, 1298, 1324, 1340, 1349, 1368, 1392, 1471, 1483, 1490, 1519, 1533, 1631, 1633, 1652, 1655, 1739, 1797, 3064, 3120, 3169, 3175, 3187, 3196, 3198, 3209, 3211, 3222, 3229, 3779
Zero-point energy: 147.1 kcal/mol
Entropy at 298.15 K (vibrations below 60 cm^-1 counted as 60): 517.6 J/(mol K)
Rotational constants (GHz): 0.577, 0.307, 0.230

30
O=C(O)c1cccc(C(=O)Cc2ccccc2)c1
H 2.216 -0.616 -2.430
C -0.725 0.557 2.364
C 0.577 1.415 -1.717
C 0.187 0.009 -2.115
H 2.262 0.647 3.954
H 1.609 -2.920 -3.076
H -1.044 0.893 0.290
H -1.925 0.319 -1.884
O -2.484 0.031 3.850
C -0.503 -2.601 -2.844
H -2.533 -1.978 -2.529
C 1.176 -0.916 -2.453
C 1.048 1.074 0.812
O -3.011 0.399 1.705
H 1.084 1.917 -2.539
H -3.440 -0.094 3.869
H -0.769 -3.611 -3.124
H -0.144 0.250 4.404
O 2.739 1.596 -0.745
H 3.012 1.172 1.641
C 1.556 1.392 -0.559
H -0.313 1.988 -1.458
C 1.545 0.704 3.148
C -1.148 -0.388 -2.147
C -1.493 -1.685 -2.510
C 0.195 0.481 3.406
C 0.833 -2.213 -2.816
C -2.176 0.329 2.572
C -0.300 0.853 1.071
C 1.969 0.997 1.861